**Calculated effects of one substituent (isolated molecules, 298.15 K, ±0.5 kcal/mol)**

**Bond dissociation enthalpy**

| substituent | molecule | product | bond dissociation enthalpy (kcal/mol) |
| --- | --- | --- | --- |
| mercapto | CC(=O)NCOC(=O)c1cccc(S)c1 | [CH2]NC(C)=O + [O]C(=O)c1cccc(S)c1 | 87.1 |
| fluoro | CC(=O)NCOC(=O)c1cccc(F)c1 | [CH2]NC(C)=O + [O]C(=O)c1cccc(F)c1 | 87.4 |
| bromo | CC(=O)NCOC(=O)c1cccc(Br)c1 | [CH2]NC(C)=O + [O]C(=O)c1cccc(Br)c1 | 87.5 |
| cyano | CC(=O)NCOC(=O)c1cccc(C#N)c1 | [CH2]NC(C)=O + N#Cc1cccc(C([O])=O)c1 | 88.1 |
| nitro | CC(=O)NCOC(=O)c1cccc([N+](=O)[O-])c1 | [CH2]NC(C)=O + [O]C(=O)c1cccc([N+](=O)[O-])c1 | 88.1 |

| substituent | molecule | product | bond dissociation enthalpy (kcal/mol) |
| --- | --- | --- | --- |
| tert-butyl | CC(=O)Oc1cscc1C(C)(C)C | CC(=O)Oc1[c]scc1C(C)(C)C + [H] | 117.3 |
| phenyl | CC(=O)Oc1cscc1-c1ccccc1 | CC(=O)Oc1[c]scc1-c1ccccc1 + [H] | 118.2 |
| hydroxy | CC(=O)Oc1cscc1O | CC(=O)Oc1[c]scc1O + [H] | 118.3 |
| mercapto | CC(=O)Oc1cscc1S | CC(=O)Oc1[c]scc1S + [H] | 118.5 |
| nitro | CC(=O)Oc1cscc1[N+](=O)[O-] | CC(=O)Oc1[c]scc1[N+](=O)[O-] + [H] | 119.4 |

**Proton affinity**

| substituent | molecule | product | proton affinity (kcal/mol) |
| --- | --- | --- | --- |
| cyano | N#CC(N)C(=O)OCC(N)=O | N#CC([NH3+])C(=O)OCC(N)=O | 211.4 |
| methylthio | CSC(N)C(=O)OCC(N)=O | CSC([NH3+])C(=O)OCC(N)=O | 221.0 |
| ethynyl | C#CC(N)C(=O)OCC(N)=O | C#CC([NH3+])C(=O)OCC(N)=O | 223.1 |
| H | NCC(=O)OCC(N)=O | NC(=O)COC(=O)C[NH3+] | 224.0 |
| ethyl | CCC(N)C(=O)OCC(N)=O | CCC([NH3+])C(=O)OCC(N)=O | 228.7 |